## Conformers, computed (isolated molecules, atoms numbered as in the SMILES, hydrogens last, machine-learned potential, ±0.1 kcal/mol)

### Nc1ccc(COC(=S)CC2CCC2)cc1

conformer  shape                                                                                     relative energy (kcal/mol)
1          H17-N1-C2-C3 26°; C4-C5-C6-O7 78°; C5-C6-O7-C8 91°; C6-O7-C8-S9 10°; O7-C8-C10-C11 91°    0.00
2          H17-N1-C2-C3 -27°; C4-C5-C6-O7 -111°; C5-C6-O7-C8 86°; C6-O7-C8-S9 6°; O7-C8-C10-C11 92°  0.03
3          H17-N1-C2-C3 -26°; C4-C5-C6-O7 84°; C5-C6-O7-C8 178°; C6-O7-C8-S9 0°; O7-C8-C10-C11 85°   0.40
4          H17-N1-C2-C3 -157°; C4-C5-C6-O7 87°; C5-C6-O7-C8 178°; C6-O7-C8-S9 0°; O7-C8-C10-C11 74°  0.44
5          H17-N1-C2-C3 -157°; C4-C5-C6-O7 86°; C5-C6-O7-C8 179°; C6-O7-C8-S9 0°; O7-C8-C10-C11 68°  0.47

### CP(C)c1oc(C#N)nc1NO

conformer  shape                                                        relative energy (kcal/mol)
1          C1-P2-C4-O5 36°; N9-C10-N11-O12 143°; C10-N11-O12-H20 110°   0.00
2          C1-P2-C4-O5 54°; N9-C10-N11-O12 61°; C10-N11-O12-H20 -111°   0.54
3          C1-P2-C4-O5 144°; N9-C10-N11-O12 127°; C10-N11-O12-H20 137°  2.89

### CNc1cccc([N+](=O)[O-])c1

conformer  shape                                relative energy (kcal/mol)
1          C1-N2-C3-C4 -167°; C6-C7-N8-O9 178°  0.00
2          C1-N2-C3-C4 16°; C6-C7-N8-O9 2°      0.23

### CN[C@@H](C(=O)O)c1ccc(N)cc1

conformer  shape                                                                                                                        relative energy (kcal/mol)
1          C1-N2-C3-C4 84°; N2-C3-C4-O5 -159°; C3-C4-O6-H19 -5°; N2-C3-C7-C8 113°; C9-C10-N11-H22 26°; hydrogen bond O6-H···N2 1.91 Å   0.00
2          C1-N2-C3-C4 -174°; N2-C3-C4-O5 35°; C3-C4-O6-H19 -176°; N2-C3-C7-C8 116°; C9-C10-N11-H22 156°                                0.76
3          C1-N2-C3-C4 156°; N2-C3-C4-O5 164°; C3-C4-O6-H19 4°; N2-C3-C7-C8 -76°; C9-C10-N11-H22 -156°; hydrogen bond O6-H···N2 1.88 Å  0.89
4          C1-N2-C3-C4 60°; N2-C3-C4-O5 32°; C3-C4-O6-H19 -176°; N2-C3-C7-C8 -74°; C9-C10-N11-H22 -27°                                  0.92
5          C1-N2-C3-C4 -84°; N2-C3-C4-O5 162°; C3-C4-O6-H19 4°; N2-C3-C7-C8 -94°; C9-C10-N11-H22 25°; hydrogen bond O6-H···N2 1.88 Å    1.68

### BCOC

conformer  shape                               relative energy (kcal/mol)
1          H5-B1-C2-O3 0°; B1-C2-O3-C4 -180°   0.00
2          H5-B1-C2-O3 179°; B1-C2-O3-C4 72°   1.26
3          H5-B1-C2-O3 87°; B1-C2-O3-C4 -180°  5.60

### Nc1ccc(C(=O)CC(=O)C2CCC2)cc1

conformer  shape                                                                                            relative energy (kcal/mol)
1          H17-N1-C2-C3 -159°; C4-C5-C6-O7 -177°; C5-C6-C8-C9 -74°; C6-C8-C9-O10 125°; C8-C9-C11-C12 -169°  0.00
2          H17-N1-C2-C3 -24°; C4-C5-C6-O7 -3°; C5-C6-C8-C9 74°; C6-C8-C9-O10 -128°; C8-C9-C11-C12 168°      0.57
3          H17-N1-C2-C3 24°; C4-C5-C6-O7 174°; C5-C6-C8-C9 80°; C6-C8-C9-O10 -109°; C8-C9-C11-C12 -174°     0.87
4          H17-N1-C2-C3 -23°; C4-C5-C6-O7 -175°; C5-C6-C8-C9 -78°; C6-C8-C9-O10 115°; C8-C9-C11-C12 145°    0.89
5          H17-N1-C2-C3 -159°; C4-C5-C6-O7 1°; C5-C6-C8-C9 178°; C6-C8-C9-O10 -107°; C8-C9-C11-C12 78°      1.88